# Proton affinities (calculated, gas phase, 298.15 K, from a machine-learned potential, ±2 kJ/mol)

## C#CCS(=O)(=O)NCC

ion formed	atom	proton affinity (kJ/mol)
C#CCS(=O)(=[OH+])NCC	O	807.2

## C#CCS(=O)(=O)NCC(C)(C)C

ion formed	atom	proton affinity (kJ/mol)
C#CCS(=O)(=[OH+])NCC(C)(C)C	O	814.9

## C#CCS(=O)(=O)NCC(C)=O

ion formed	atom	proton affinity (kJ/mol)
C#CCS(=O)(=O)NCC(C)=[OH+]	O	848.8
C#CCS(=O)(=[OH+])NCC(C)=O	O	844.1

## C#CCS(=O)(=O)NCC(F)(F)F

ion formed	atom	proton affinity (kJ/mol)
C#CCS(=O)(=[OH+])NCC(F)(F)F	O	785.8